Reaction enthalpies from bond strengths, computed (gas phase, 298.15 K, bond dissociation enthalpies in kcal/mol, ±0.5 kcal/mol):

CS(=O)(=O)CC(=O)Br + S → CS(=O)(=O)CC(=O)S + Br
Broken: C-Br in CS(=O)(=O)CC(=O)Br 67.7, S-H in S 90.9
Formed: C-S in CS(=O)(=O)CC(=O)S 75.4, Br-H in Br 87.2
ΔH = 158.6 - 162.6 = -4.0 kcal/mol

CS(=O)(=O)CC(=O)CCl + C → CCS(C)(=O)=O + O=CCCl
Broken: C-C in CS(=O)(=O)CC(=O)CCl 85.6, C-H in C 104.7
Formed: C-C in CCS(C)(=O)=O 93.3, C-H in O=CCCl 89.3
ΔH = 190.3 - 182.6 = 7.7 kcal/mol

CS(=O)(=O)CC=O + BrBr → O=CBr + CS(=O)(=O)CBr
Broken: C-C in CS(=O)(=O)CC=O 83.8, Br-Br in BrBr 46.0
Formed: C-Br in O=CBr 67.7, C-Br in CS(=O)(=O)CBr 68.9
ΔH = 129.8 - 136.6 = -6.8 kcal/mol